Bond lengths and angles, computed (isolated molecules, atoms numbered as in the SMILES, hydrogens last):

C=CC1(C)OCCO1

bond: length (Å)
- C1=C2: 1.330
- C2-C3: 1.511
- C3-C4: 1.507
- C3-O5: 1.415
- O5-C6: 1.426
- C6-C7: 1.532
- C7-O8: 1.419
- O8-C3: 1.417

angle: value (degrees)
- C1-C2-C3: 124.1
- C2-C3-C4: 112.3
- C2-C3-O5: 111.3
- C2-C3-O8: 109.4
- C4-C3-O5: 109.3
- C4-C3-O8: 109.0
- O5-C3-O8: 105.3
- C3-O5-C6: 107.7
- O5-C6-C7: 104.3
- C6-C7-O8: 103.2
- C7-O8-C3: 104.6

CP(C)[C@@H]1CCC=C[C@H]1C(F)F

bond: length (Å)
- C1-P2: 1.839
- P2-C3: 1.839
- P2-C4: 1.862
- C4-C5: 1.532
- C5-C6: 1.524
- C6-C7: 1.497
- C7=C8: 1.334
- C8-C9: 1.505
- C9-C10: 1.515
- C10-F11: 1.362
- C10-F12: 1.361
- C9-C4: 1.537

angle: value (degrees)
- C1-P2-C3: 98.0
- C1-P2-C4: 98.7
- C3-P2-C4: 99.0
- P2-C4-C5: 111.5
- P2-C4-C9: 110.1
- C5-C4-C9: 110.3
- C4-C5-C6: 111.7
- C5-C6-C7: 111.3
- C6-C7-C8: 123.5
- C7-C8-C9: 123.7
- C8-C9-C10: 110.1
- C8-C9-C4: 112.6
- C10-C9-C4: 110.9
- C9-C10-F11: 110.2

C1CC[C@@H]2C[C@@H]3CCNCC[C@H]3CCC[C@@H]2C1

bond: length (Å)
- C1-C2: 1.523
- C2-C3: 1.523
- C3-C4: 1.534
- C4-C5: 1.542
- C5-C6: 1.540
- C6-C7: 1.536
- C7-C8: 1.525
- C8-N9: 1.458
- N9-C10: 1.459
- C10-C11: 1.529
- C11-C12: 1.536
- C12-C13: 1.545
- C13-C14: 1.534
- C14-C15: 1.526
- C15-C16: 1.526
- C16-C17: 1.531
- C17-C1: 1.523
- C16-C4: 1.540
- C12-C6: 1.544

angle: value (degrees)
- C2-C1-C17: 110.2
- C1-C2-C3: 109.9
- C2-C3-C4: 112.9
- C3-C4-C5: 111.4
- C3-C4-C16: 110.0
- C5-C4-C16: 113.6
- C4-C5-C6: 117.1
- C5-C6-C7: 107.6
- C5-C6-C12: 113.8
- C7-C6-C12: 114.2
- C6-C7-C8: 115.2
- C7-C8-N9: 112.5
- C8-N9-C10: 115.0
- N9-C10-C11: 117.0

OC[C@@H]1CCN[C@@H]2[C@@H](CCc3ccccc3)CN[C@@H]12

bond: length (Å)
- O1-C2: 1.414
- C2-C3: 1.521
- C3-C4: 1.532
- C4-C5: 1.525
- C5-N6: 1.465
- N6-C7: 1.449
- C7-C8: 1.535
- C8-C9: 1.529
- C9-C10: 1.530
- C10-C11: 1.508
- C11:C12: 1.397
- C12:C13: 1.390
- C13:C14: 1.392
- C14:C15: 1.390
- C15:C16: 1.392
- C8-C17: 1.564
- C17-N18: 1.476
- N18-C19: 1.464
- C19-C3: 1.514
- C19-C7: 1.523
- C16:C11: 1.395

angle: value (degrees)
- O1-C2-C3: 112.9
- C2-C3-C4: 111.5
- C2-C3-C19: 112.2
- C4-C3-C19: 106.8
- C3-C4-C5: 112.4
- C4-C5-N6: 110.9
- C5-N6-C7: 109.0
- N6-C7-C8: 118.3
- N6-C7-C19: 108.5
- C8-C7-C19: 102.5
- C7-C8-C9: 117.3
- C7-C8-C17: 102.4
- C9-C8-C17: 110.3
- C8-C9-C10: 117.1

OC[C@@H]1CCN[C@@H]2[C@@H](CCc3ccccc3)CN[C@H]12

bond: length (Å)
- O1-C2: 1.413
- C2-C3: 1.526
- C3-C4: 1.523
- C4-C5: 1.516
- C5-N6: 1.456
- N6-C7: 1.457
- C7-C8: 1.530
- C8-C9: 1.525
- C9-C10: 1.533
- C10-C11: 1.505
- C11:C12: 1.396
- C12:C13: 1.390
- C13:C14: 1.392
- C14:C15: 1.390
- C15:C16: 1.392
- C8-C17: 1.532
- C17-N18: 1.479
- N18-C19: 1.490
- C19-C3: 1.532
- C19-C7: 1.535
- C16:C11: 1.394

angle: value (degrees)
- O1-C2-C3: 113.1
- C2-C3-C4: 112.1
- C2-C3-C19: 111.4
- C4-C3-C19: 112.6
- C3-C4-C5: 109.9
- C4-C5-N6: 108.2
- C5-N6-C7: 113.8
- N6-C7-C8: 108.4
- N6-C7-C19: 110.8
- C8-C7-C19: 102.8
- C7-C8-C9: 112.2
- C7-C8-C17: 100.4
- C9-C8-C17: 113.4
- C8-C9-C10: 114.0

OC[C@@H]1CCN[C@@H]2[C@H](CCc3ccccc3)CN[C@@H]12

bond: length (Å)
- O1-C2: 1.417
- C2-C3: 1.517
- C3-C4: 1.531
- C4-C5: 1.526
- C5-N6: 1.469
- N6-C7: 1.453
- C7-C8: 1.530
- C8-C9: 1.528
- C9-C10: 1.534
- C10-C11: 1.505
- C11:C12: 1.397
- C12:C13: 1.389
- C13:C14: 1.392
- C14:C15: 1.389
- C15:C16: 1.392
- C8-C17: 1.538
- C17-N18: 1.487
- N18-C19: 1.478
- C19-C3: 1.519
- C19-C7: 1.521
- C16:C11: 1.394

angle: value (degrees)
- O1-C2-C3: 111.9
- C2-C3-C4: 112.9
- C2-C3-C19: 112.5
- C4-C3-C19: 105.9
- C3-C4-C5: 111.8
- C4-C5-N6: 111.3
- C5-N6-C7: 108.9
- N6-C7-C8: 120.5
- N6-C7-C19: 108.8
- C8-C7-C19: 103.0
- C7-C8-C9: 115.5
- C7-C8-C17: 98.0
- C9-C8-C17: 112.0
- C8-C9-C10: 115.0